# Enthalpies of homolysis of OCc1cnccc1Cl (calculated, gas phase, 298.15 K, ±0.5 kcal/mol)

bond	radicals formed	enthalpy of homolysis (kcal/mol)
C-O	hydroxyl radical ([OH]) + [CH2]c1cnccc1Cl	81.3
C-C	[CH2]O + Clc1[c]cncc1	101.7
C-Cl	OCc1[c]ccnc1 + chlorine atom ([Cl])	96.9
O-H	[O]Cc1cnccc1Cl + hydrogen atom ([H])	105.5
C-H	O[CH]c1cnccc1Cl + hydrogen atom ([H])	83.2
C-H	OCc1[c]nccc1Cl + hydrogen atom ([H])	107.7
C-H	OCc1cn[c]cc1Cl + hydrogen atom ([H])	107.8
C-H	OCc1cnc[c]c1Cl + hydrogen atom ([H])	114.9